# Geometry (computed, gas phase, Å, at the energy minimum)

## COCc1cc(C(F)F)n[nH]1, C6H8F2N2O

19
COCc1cc(C(F)F)n[nH]1 C6H8F2N2O
C 1.65 -0.84 -0.68
H -0.40 0.33 -2.12
C 0.59 0.13 -0.26
C 0.30 -2.73 -0.95
H 0.83 -3.27 -0.16
N -1.18 1.47 -0.62
H 2.45 -0.32 -1.21
H -2.38 2.96 1.04
C 0.29 0.73 0.94
H 2.08 -1.31 0.20
F -0.76 3.38 2.11
H -0.58 -2.24 -0.51
F -2.10 1.74 2.60
O 1.15 -1.80 -1.59
H 0.79 0.59 1.88
N -0.31 0.61 -1.16
C -1.58 2.45 1.56
C -0.81 1.55 0.65
H -0.03 -3.44 -1.71

Rotational constants (GHz): 2.829, 0.509, 0.501

## COCc1cc(F)n[nH]1, C5H7FN2O

16
COCc1cc(F)n[nH]1 C5H7FN2O
H 1.63 2.78 0.30
H -0.38 -2.01 -1.57
C -0.15 -2.49 0.60
H 1.68 1.02 0.10
C -0.84 0.89 -0.66
C -0.55 -0.44 -0.02
H -0.57 0.85 -1.72
F 0.08 -3.79 0.62
N -0.44 -0.55 1.32
O -0.18 1.94 0.01
H -1.91 1.11 -0.59
H -0.46 0.19 1.98
N -0.18 -1.81 1.73
C 1.21 1.94 -0.24
H 1.41 2.07 -1.31
C -0.36 -1.70 -0.54

Rotational constants (GHz): 4.557, 0.888, 0.850

## COCc1cc(N(C)C)[nH]n1, C7H13N3O

24
COCc1cc(N(C)C)[nH]n1 C7H13N3O
H -1.20 -1.34 0.18
H -0.10 0.62 3.51
O 0.26 -1.37 3.04
C 1.64 -1.18 2.86
H -1.29 -0.84 -3.64
H 2.03 -0.43 3.57
H -1.50 -0.41 3.12
C -0.47 -0.17 2.85
H -0.06 1.05 -4.00
C -1.03 -0.88 -2.59
H 0.25 2.22 -2.73
N 0.02 1.64 -0.17
N -0.73 0.46 -2.13
H 1.88 -0.85 1.85
H 0.33 2.49 -0.60
H 1.26 0.76 -2.84
C -0.51 0.54 -0.76
C -0.79 -0.35 0.26
H 2.12 -2.13 3.06
C 0.24 1.15 -2.96
H -1.88 -1.27 -2.04
C -0.40 0.33 1.44
H -0.18 -1.57 -2.46
N 0.10 1.53 1.18

Rotational constants (GHz): 2.369, 0.590, 0.542

## COCc1cc(P(C)C)n[nH]1, C7H13N2OP

24
COCc1cc(P(C)C)n[nH]1 C7H13N2OP
C -1.28 0.33 3.54
H -0.68 2.10 0.72
H 3.00 0.48 -1.25
H -0.33 0.16 3.04
H 1.37 0.95 -3.17
C -2.50 0.19 1.54
H -1.14 0.99 4.39
N -0.59 1.19 0.31
C -1.34 0.10 0.60
N 0.40 0.94 -0.55
H 1.96 -0.36 -4.21
C 0.28 -0.36 -0.85
H -2.81 -0.82 1.82
O -2.20 0.98 2.67
H 3.79 -0.89 -2.08
C 3.01 -0.60 -1.38
H -1.68 -0.62 3.89
H 0.23 -0.20 -3.89
H 3.22 -1.08 -0.42
C 1.22 -0.09 -3.46
C -0.81 -0.93 -0.14
H -1.14 -1.95 -0.17
H -3.35 0.68 1.06
P 1.39 -1.21 -2.01

Rotational constants (GHz): 2.536, 0.433, 0.421